Calculated isomers of C8H8O2 (gas phase, 298.15 K, from a machine-learned potential, ±0.8 kJ/mol)

| isomer | ΔH relative to the lowest isomer listed (kJ/mol) |
| --- | --- |
| C#CC(=C)/C=C/C(=O)OC | 0 |
| C#CC(=C)/C=C\C(=O)OC | 30 |